Distorted molecules: computed positions (pm) and forces (nN, ±0.014); atoms in the order of the SMILES, hydrogens last

COC(=O)CC(=O)[C@H](O)CCl:

Energy above the relaxed shape: 495 zJ

atom x y z Fx Fy Fz
C1 285.5 -238.4 -35.5 -5.501 -1.625 2.401
O2 158.0 -173.1 -82.0 9.891 -9.392 -9.132
C3 101.7 -93.5 -12.9 -14.093 3.040 -16.878
O4 108.0 -68.2 92.5 4.131 5.609 24.439
C5 -31.0 -35.6 -98.3 3.247 -1.061 0.013
C6 -38.3 114.0 -58.5 -4.848 -12.510 5.361
O7 -2.1 191.7 -132.3 3.787 10.048 -6.395
C8 -105.2 139.3 77.9 -4.274 1.287 -1.708
O9 -138.1 31.8 164.3 4.546 -0.637 -0.892
C10 -241.8 215.9 52.4 2.631 -4.071 -2.805
Cl11 -348.0 107.0 -49.7 0.170 0.444 0.655
H12 245.8 -301.3 49.2 1.895 0.830 -1.213
H13 351.1 -164.0 -6.3 1.847 2.303 1.441
H14 330.5 -296.0 -112.5 -0.543 -0.633 -1.378
H15 -122.1 -89.1 -55.5 2.021 0.637 -1.723
H16 3.9 -48.9 -209.6 -2.487 0.497 3.281
H17 -42.2 211.4 118.8 1.898 2.019 2.328
H18 -47.4 -12.4 178.1 -3.223 1.051 -0.166
H19 -231.0 301.0 -11.1 0.335 1.217 0.313
H20 -288.0 225.3 145.1 -1.430 0.949 2.055

C[Si](C)(C)[C@H]1C[C@@H]1[C@@H]1CO1:

Energy above the relaxed shape: 1411 zJ

atom x y z Fx Fy Fz
C1 -163.9 -123.2 -214.8 8.634 -3.963 -5.672
Si2 -130.6 -61.9 -44.0 5.379 -0.808 -4.052
C3 -231.7 80.1 -35.9 -0.633 -13.029 10.611
C4 -161.1 -195.3 80.5 -4.000 -7.689 -27.425
C5 56.5 -11.1 -41.7 -8.159 9.056 2.584
C6 114.1 146.1 -61.6 -17.787 -2.949 5.761
C7 82.0 93.6 70.5 7.561 -4.995 4.367
C8 229.9 60.3 140.2 -16.233 -8.798 6.364
C9 332.3 143.6 139.1 8.107 11.937 2.525
O10 337.9 33.0 66.6 2.344 -6.501 -6.276
H11 -259.2 -164.4 -238.9 -1.191 -0.083 -0.755
H12 -103.3 -72.4 -314.6 -3.759 -0.698 4.624
H13 -82.6 -219.8 -233.0 -3.623 2.792 1.467
H14 -222.1 100.9 62.5 0.932 3.190 5.428
H15 -229.5 149.4 -90.6 1.942 15.857 -12.466
H16 -329.1 52.7 -31.7 -5.259 -2.181 -0.568
H17 -266.0 -228.5 44.4 1.643 1.050 1.684
H18 -109.7 -287.0 49.5 0.905 0.657 0.810
H19 -159.4 -173.5 162.9 0.615 5.957 25.214
H20 105.8 -96.3 -38.8 5.725 -5.140 -0.247
H21 24.8 202.0 -75.0 0.650 2.128 -3.689
H22 199.2 126.5 -90.1 13.956 -0.163 -5.510
H23 10.7 121.4 153.1 0.917 0.365 -2.430
H24 210.5 -19.3 235.6 1.182 3.587 -3.797
H25 329.2 234.1 76.0 -0.123 -0.129 1.098
H26 401.4 146.5 221.9 0.272 0.547 0.347

Clc1cccc(/C=C/c2ccccc2)c1:

Energy above the relaxed shape: 46 zJ

atom x y z Fx Fy Fz
Cl1 479.4 -198.2 -102.6 -0.012 0.014 -0.002
C2 372.1 -66.0 -134.8 0.017 -0.051 0.017
C3 417.1 40.3 -212.3 -0.483 0.118 0.122
C4 329.3 144.6 -238.8 -2.395 1.204 0.226
C5 194.7 149.2 -189.7 7.050 -8.394 2.114
C6 155.7 36.5 -108.6 -0.506 2.291 -1.152
C7 19.8 40.2 -54.3 -0.026 -0.277 0.192
C8 -26.8 -38.1 44.4 -0.083 0.036 -0.013
C9 -161.8 -34.9 101.0 0.029 -0.018 0.026
C10 -267.4 36.7 43.2 0.016 0.006 -0.014
C11 -392.8 37.8 102.4 -0.009 0.027 -0.008
C12 -415.8 -32.8 220.2 -0.043 -0.024 0.024
C13 -312.3 -105.3 277.9 -0.005 0.016 0.010
C14 -186.7 -106.4 218.5 -0.045 0.037 -0.043
C15 243.6 -69.6 -83.4 0.039 0.485 -0.286
H16 517.9 40.2 -250.8 -0.048 0.053 -0.029
H17 362.3 227.8 -299.5 0.246 -0.049 -0.060
H18 132.6 224.5 -208.9 -3.738 4.555 -1.164
H19 -44.9 115.8 -97.3 -0.025 0.000 0.008
H20 40.3 -109.6 90.7 0.007 -0.008 0.006
H21 -252.0 90.9 -49.1 0.001 -0.013 0.014
H22 -473.2 93.4 56.4 0.004 0.001 -0.006
H23 -513.8 -31.6 266.0 0.039 -0.009 -0.017
H24 -329.1 -160.9 369.1 -0.010 -0.008 0.010
H25 -106.3 -162.8 263.8 0.031 -0.021 0.018
H26 212.4 -155.2 -25.6 -0.050 0.029 0.008

C#CC/C=C/O[C@H](C=C)C(C)C:

Energy above the relaxed shape: 61 zJ

atom x y z Fx Fy Fz
C1 -344.8 68.8 -368.6 -2.983 -1.838 -1.529
C2 -252.0 123.1 -319.1 3.337 2.193 1.437
C3 -136.1 192.0 -258.2 -2.200 -0.376 1.496
C4 -91.3 120.0 -132.8 2.459 0.224 -1.414
C5 35.8 75.3 -126.0 -0.225 -0.306 0.246
O6 97.0 8.7 -23.2 -1.216 -0.316 0.463
C7 10.4 -37.1 86.8 1.815 2.527 -1.477
C8 -11.0 72.7 184.8 2.169 3.974 -0.771
C9 49.1 195.9 180.8 -1.739 -2.865 0.493
C10 74.6 -155.9 148.2 0.573 -2.420 2.055
C11 216.1 -127.2 199.4 1.383 -1.158 -2.203
C12 71.7 -276.0 52.2 1.124 3.143 -2.725
H13 -427.5 18.2 -412.6 0.162 0.126 0.098
H14 -56.2 196.7 -327.5 1.340 -0.052 -1.250
H15 -164.7 296.0 -236.6 0.034 -0.459 0.065
H16 -159.0 109.4 -52.2 -0.872 -0.043 0.888
H17 106.7 86.2 -209.2 -0.644 0.108 0.614
H18 -81.4 -66.4 42.0 -1.626 -0.445 -0.571
H19 -76.6 52.7 265.2 -1.096 -0.537 1.220
H20 29.5 270.2 257.4 -0.024 -0.313 -0.147
H21 115.9 222.0 101.4 0.372 0.099 -0.439
H22 15.6 -181.2 239.8 0.073 0.158 -1.133
H23 278.3 -102.6 110.4 -0.372 -0.150 0.964
H24 263.6 -216.7 246.0 -0.887 1.044 -0.281
H25 220.7 -42.3 265.2 -0.115 0.316 0.630
H26 -27.7 -299.1 16.6 -0.498 -0.061 0.111
H27 114.9 -360.5 95.8 0.915 -2.225 1.252
H28 134.2 -252.0 -40.5 -1.258 -0.344 1.907

CCc1cc(CN)no1:

Energy above the relaxed shape: 867 zJ

atom x y z Fx Fy Fz
C1 157.8 180.8 211.9 5.671 -12.203 0.261
C2 21.5 131.4 191.7 -0.616 -4.793 2.660
C3 -20.7 22.0 99.3 3.917 2.783 -2.860
C4 -67.0 31.3 -34.2 1.533 -6.134 5.285
C5 -58.8 -100.8 -75.3 4.051 -9.199 3.012
C6 -104.2 -189.1 -191.5 -7.280 30.686 1.293
N7 -67.2 -75.8 -312.6 0.085 -4.427 2.463
N8 17.9 -184.3 30.0 -5.280 2.371 -9.596
O9 40.5 -96.1 119.2 -0.057 3.615 5.697
H10 216.1 194.1 126.0 0.596 1.215 -2.544
H11 183.6 247.0 284.6 -0.310 3.248 3.178
H12 209.8 73.9 248.2 -0.617 4.266 -0.648
H13 -25.1 112.1 285.9 -0.017 -0.665 1.549
H14 -15.4 217.4 170.7 -6.598 8.063 -3.842
H15 -109.6 111.2 -78.5 -2.021 3.623 -2.139
H16 -72.0 -268.1 -203.4 9.495 -22.009 -2.804
H17 -207.6 -174.0 -198.0 -2.572 -1.264 0.113
H18 34.0 -90.2 -313.2 -0.108 0.604 -0.627
H19 -100.8 -122.8 -396.2 0.126 0.218 -0.453

FC[C@@H]1C=C[C@H]([SiH3])C=C1:

Energy above the relaxed shape: 424 zJ

atom x y z Fx Fy Fz
F1 327.5 -78.6 31.2 0.014 -2.396 -1.122
C2 214.6 -13.0 69.3 4.495 9.595 2.685
C3 90.8 -86.5 95.6 0.589 -3.191 -3.305
C4 50.2 -146.8 -35.0 -5.024 3.169 -0.913
C5 -66.0 -99.1 -94.3 6.239 -2.745 3.286
C6 -147.5 8.4 -36.4 -1.231 1.918 -6.798
Si7 -126.6 159.3 -167.0 -0.993 0.106 8.099
C8 -132.9 46.1 98.1 6.960 -1.448 2.611
C9 -11.6 6.5 145.6 -2.129 0.924 10.268
H10 199.5 75.0 -12.0 0.053 -3.199 2.975
H11 258.0 41.8 171.4 -2.639 -1.548 -3.615
H12 117.6 -178.6 151.7 -0.682 1.483 1.486
H13 116.4 -219.5 -74.5 0.220 -1.067 -0.984
H14 -88.5 -148.9 -184.0 -1.465 -0.103 -1.963
H15 -244.8 -19.7 -51.0 -4.692 -1.034 -1.119
H16 -210.9 265.9 -104.2 0.070 -0.106 -0.723
H17 7.1 197.1 -139.8 2.049 0.565 -0.580
H18 -166.8 130.7 -291.9 -1.139 -1.192 -4.843
H19 -198.2 98.2 165.0 -0.758 0.429 -0.593
H20 -1.1 22.7 267.1 0.059 -0.158 -4.853

CO[C@H](C=O)/C=C/CC#N:

Energy above the relaxed shape: 248 zJ

atom x y z Fx Fy Fz
C1 -104.4 196.0 152.7 1.737 -3.833 3.483
O2 38.7 176.4 133.1 -0.943 -1.339 -0.915
C3 75.9 35.3 100.6 0.172 8.688 -6.247
C4 225.0 39.5 96.4 6.655 -5.205 -0.034
O5 296.3 -67.7 85.0 -4.859 6.723 0.492
C6 9.7 -8.5 -26.9 5.364 8.627 0.479
C7 -24.5 -127.1 -47.8 -4.371 -10.654 2.564
C8 -78.7 -187.7 -172.0 -2.027 3.925 -2.984
C9 -79.3 -89.4 -288.8 0.538 -0.363 1.239
N10 -72.9 -8.9 -372.3 -0.218 -0.780 0.638
H11 -135.4 128.6 242.5 0.321 1.250 -2.570
H12 -164.4 172.9 65.7 0.009 0.080 -0.340
H13 -118.4 294.2 190.9 0.078 1.442 -0.383
H14 45.6 -18.4 174.5 -2.721 -5.900 7.648
H15 278.8 139.2 114.1 -1.528 -1.864 -0.578
H16 27.7 64.7 -106.8 -0.931 -0.506 0.101
H17 -34.6 -201.0 43.3 0.767 2.299 -2.847
H18 -182.8 -220.2 -165.7 0.175 -0.063 0.775
H19 -23.8 -269.1 -206.0 1.782 -2.527 -0.520

C=C[C@H](OC/C=C/Br)c1ccc(Cl)cc1:

Energy above the relaxed shape: 223 zJ

atom x y z Fx Fy Fz
C1 -261.0 -233.5 18.9 0.043 -0.020 0.013
C2 -219.3 -119.0 -34.3 -0.023 0.032 0.011
C3 -75.7 -77.7 -47.0 -0.040 -0.251 0.689
O4 5.5 -182.9 2.5 -0.039 0.047 -0.052
C5 144.7 -158.8 -10.2 0.004 0.000 -0.026
C6 188.1 -147.9 -153.3 0.006 0.010 0.003
C7 248.8 -39.0 -199.1 -0.010 -0.011 0.022
Br8 306.7 -21.1 -377.3 -0.003 0.004 -0.016
C9 -50.5 52.2 27.0 1.013 2.085 -7.181
C10 -54.3 73.5 155.4 -4.511 -16.046 8.668
C11 -35.5 172.9 235.8 1.743 7.802 2.168
C12 -3.3 288.3 165.0 0.313 1.463 0.483
Cl13 26.4 435.3 251.7 0.042 0.165 -0.038
C14 5.4 287.7 26.7 0.020 0.034 -0.116
C15 -17.9 168.6 -41.6 0.203 0.325 -1.631
H16 -190.7 -306.5 56.2 -0.005 0.023 0.000
H17 -366.4 -255.9 25.6 -0.023 0.002 -0.013
H18 -290.6 -46.2 -71.4 0.003 -0.004 0.005
H19 -53.3 -60.5 -153.0 0.033 0.133 0.080
H20 173.9 -68.7 44.6 -0.004 -0.011 0.011
H21 192.3 -244.7 36.9 -0.013 0.014 0.007
H22 167.7 -231.7 -218.8 0.000 0.012 0.007
H23 270.1 47.7 -138.2 -0.002 -0.006 -0.003
H24 -85.1 -35.0 219.6 1.319 4.609 -2.781
H25 -41.9 176.2 343.6 -0.121 -0.577 -0.237
H26 30.5 378.3 -26.3 -0.003 -0.018 0.024
H27 -10.1 166.8 -149.7 0.054 0.186 -0.098